Relaxed molecules, computed positions (Å). Atoms in the order of the SMILES, hydrogens last

Positions:
C1 -1.078 2.391 -2.011
S2 -2.007 1.263 -1.028
O3 -2.947 0.600 -1.872
O4 -2.422 1.915 0.173
C5 -0.783 0.098 -0.534
C6 -0.341 -0.238 0.698
C7 0.620 -1.253 0.421
C8 1.444 -2.028 1.395
N9 2.088 -1.109 2.330
N10 0.739 -1.471 -0.865
O11 -0.165 -0.614 -1.490
H12 -0.645 1.848 -2.846
H13 -1.791 3.133 -2.365
H14 -0.316 2.854 -1.391
H15 -0.640 0.169 1.645
H16 2.125 -2.668 0.830
H17 0.780 -2.676 1.968
H18 2.527 -1.627 3.078
H19 2.818 -0.589 1.862

SMILES: CS(=O)(=O)c1cc(CN)no1

---

Positions:
C1 -1.808 -0.996 -1.012
N2 -0.618 -0.184 -0.803
C3 -0.114 0.326 -2.073
C4 -0.926 0.913 0.097
O5 0.241 1.593 0.470
Si6 1.108 1.214 1.820
C7 1.893 -0.516 1.807
N8 1.585 -1.411 0.843
O9 2.670 -0.743 2.730
H10 -2.145 -1.409 -0.063
H11 -2.631 -0.422 -1.458
H12 -1.567 -1.818 -1.683
H13 0.179 -0.509 -2.705
H14 0.753 0.954 -1.892
H15 -0.874 0.917 -2.602
H16 -1.590 1.644 -0.384
H17 -1.442 0.495 0.968
H18 0.225 1.254 3.002
H19 2.186 2.203 1.903
H20 0.883 -1.180 0.147
H21 1.994 -2.329 0.892

SMILES: CN(C)CO[SiH2]C(N)=O

---

Positions:
C1 0.804 -1.433 1.121
C2 -0.396 -0.542 1.147
C3 -0.687 0.429 0.278
N4 0.133 0.764 -0.807
N5 -0.351 1.551 -1.822
O6 -1.345 2.217 -1.602
O7 0.304 1.531 -2.853
H8 1.434 -1.254 1.993
H9 1.425 -1.291 0.239
H10 0.506 -2.481 1.151
H11 -1.099 -0.678 1.956
H12 -1.558 1.055 0.364
H13 0.829 0.133 -1.167

SMILES: C/C=C\N[N+](=O)[O-]